Enthalpies of homolysis (calculated, isolated molecules, 298.15 K, ±2 kJ/mol):

**NCN1CCCC1=O**

bond	radicals formed	enthalpy of homolysis (kJ/mol)
C-N	[NH2] + [CH2]N1CCCC1=O	340
C-N	[CH2]N + O=C1CCC[N]1	379
N-H	[NH]CN1CCCC1=O + [H]	424
C-H	N[CH]N1CCCC1=O + [H]	377
C-H	NCN1[CH]CCC1=O + [H]	386
C-H	NCN1C[CH]CC1=O + [H]	411
C-H	NCN1CC[CH]C1=O + [H]	397

**NN1CC(C(=O)O)CC1=O**

bond	radicals formed	enthalpy of homolysis (kJ/mol)
N-N	[NH2] + O=C1CC(C(=O)O)C[N]1	318
C-C	NN1C[CH]CC1=O + O=[C]O	376
C-O	NN1CC([C]=O)CC1=O + [OH]	459
N-H	[NH]N1CC(C(=O)O)CC1=O + [H]	347
C-H	NN1[CH]C(C(=O)O)CC1=O + [H]	390
C-H	NN1C[C](C(=O)O)CC1=O + [H]	379
O-H	NN1CC(C([O])=O)CC1=O + [H]	460
C-H	NN1CC(C(=O)O)[CH]C1=O + [H]	402

**NN1CC(C(F)(F)F)CC1=O**

bond	radicals formed	enthalpy of homolysis (kJ/mol)
N-N	[NH2] + O=C1CC(C(F)(F)F)C[N]1	319
C-C	NN1C[CH]CC1=O + F[C](F)F	411
C-F	NN1CC([C](F)F)CC1=O + [F]	533
N-H	[NH]N1CC(C(F)(F)F)CC1=O + [H]	348
C-H	NN1[CH]C(C(F)(F)F)CC1=O + [H]	390
C-H	NN1C[C](C(F)(F)F)CC1=O + [H]	416
C-H	NN1CC(C(F)(F)F)[CH]C1=O + [H]	404

**NN1CC(Cc2ccccc2)CC1=O**

bond	radicals formed	enthalpy of homolysis (kJ/mol)
N-N	[NH2] + O=C1CC(Cc2ccccc2)C[N]1	319
C-C	NN1C[CH]CC1=O + [CH2]c1ccccc1	321
C-C	[CH2]C1CC(=O)N(N)C1 + [c]1ccccc1	433
N-H	[NH]N1CC(Cc2ccccc2)CC1=O + [H]	344
C-H	NN1[CH]C(Cc2ccccc2)CC1=O + [H]	388
C-H	NN1C[C](Cc2ccccc2)CC1=O + [H]	406
C-H	NN1CC([CH]c2ccccc2)CC1=O + [H]	379
C-H	NN1CC(Cc2[c]cccc2)CC1=O + [H]	471
C-H	NN1CC(Cc2c[c]ccc2)CC1=O + [H]	471
C-H	NN1CC(Cc2cc[c]cc2)CC1=O + [H]	473
C-H	NN1CC(Cc2ccccc2)[CH]C1=O + [H]	399